Calculated positions (Å), displacements from the relaxed shape (Å), forces (kcal/mol/Å, ±0.2) and work on the way back, half of force times distance (kcal/mol), a distorted molecule. Atoms in the order of the SMILES, hydrogens last

CP(C)(=O)Cc1cccs1

atom x y z dx dy dz Fx Fy Fz work
C1 2.163 1.841 -1.080 0.025 -0.061 0.062 -18.1 20.1 -55.0 2.5
P2 1.035 0.357 -0.950 -0.011 -0.128 -0.014 1.9 81.4 11.9 5.3
C3 1.959 -0.645 0.132 0.049 -0.012 -0.045 -72.0 -52.2 45.2 2.5
O4 0.545 -0.162 -2.221 -0.073 -0.029 -0.014 1.6 -17.9 -19.5 -0.3
C5 -0.374 1.059 0.027 -0.032 -0.074 -0.020 86.1 143.6 3.6 6.7
C6 -1.215 0.086 0.533 0.032 0.056 0.034 -78.1 -100.5 -109.5 5.9
C7 -1.898 -0.918 -0.285 0.006 -0.024 -0.017 28.5 49.6 62.9 1.0
C8 -2.597 -1.836 0.515 0.043 -0.007 0.004 2.6 16.3 -53.4 0.1
C9 -2.506 -1.601 1.821 0.018 0.003 -0.032 10.2 0.6 49.8 0.7
S10 -1.461 -0.239 2.056 0.063 0.014 -0.116 -23.6 -23.7 119.8 7.9
H11 2.435 2.321 -0.144 0.000 -0.004 0.039 -1.9 -6.2 4.3 -0.1
H12 3.105 1.582 -1.653 0.080 -0.001 0.034 -25.3 4.3 14.7 0.8
H13 1.594 2.654 -1.723 -0.030 -0.005 0.009 26.0 -37.0 27.3 0.2
H14 1.216 -1.513 0.434 -0.031 -0.052 0.012 38.2 29.3 -15.4 1.4
H15 2.172 -0.148 1.070 -0.040 -0.020 -0.025 6.3 6.7 -0.4 0.2
H16 2.804 -1.008 -0.357 0.014 0.014 -0.025 32.7 -17.5 -14.1 -0.3
H17 0.138 1.713 0.987 0.092 0.018 0.088 -28.5 -38.0 -58.5 4.2
H18 -0.841 1.934 -0.654 0.034 0.098 -0.057 18.1 -48.8 31.9 3.0
H19 -1.853 -0.870 -1.322 -0.021 0.038 0.023 0.4 -2.7 -36.8 0.5
H20 -3.205 -2.539 0.026 0.023 0.094 -0.068 -14.9 -26.0 -2.1 1.3
H21 -2.934 -2.225 2.620 0.042 -0.075 -0.043 9.8 18.3 -6.7 0.3

Sum of the work: 43.9 kcal/mol. Energy above the relaxed shape: 45.0 kcal/mol